**Bond dissociation enthalpies (calculated, gas phase, 298.15 K, ±1.9 kJ/mol)**

OCc1ccc(S)cc1

bond	radicals formed	bond dissociation enthalpy (kJ/mol)
C-O	[OH] (hydroxyl radical) + [CH2]c1ccc(S)cc1	337.0
C-C	[CH2]O + Sc1cc[c]cc1	417.4
C-S	OCc1cc[c]cc1 + [SH] (sulfanyl radical)	367.5
O-H	[O]Cc1ccc(S)cc1 + [H] (hydrogen atom)	439.9
C-H	O[CH]c1ccc(S)cc1 + [H] (hydrogen atom)	346.4
C-H	OCc1[c]cc(S)cc1 + [H] (hydrogen atom)	474.0
C-H	OCc1c[c]c(S)cc1 + [H] (hydrogen atom)	471.6
S-H	OCc1ccc([S])cc1 + [H] (hydrogen atom)	335.2

NCCC(N)CCO

bond	radicals formed	bond dissociation enthalpy (kJ/mol)
C-N	[NH2] (amino radical) + [CH2]CC(N)CCO	347.6
C-C	[CH2]N + [CH2]C(N)CCO	335.8
C-C	[CH2]CN + N[CH]CCO	344.5
C-N	NCC[CH]CCO + [NH2] (amino radical)	343.3
C-C	N[CH]CCN + [CH2]CO	348.8
C-C	[CH2]C(N)CCN + [CH2]O	363.6
C-O	[CH2]CC(N)CCN + [OH] (hydroxyl radical)	392.5
N-H	[NH]CCC(N)CCO + [H] (hydrogen atom)	414.1
C-H	N[CH]CC(N)CCO + [H] (hydrogen atom)	377.2
C-H	NC[CH]C(N)CCO + [H] (hydrogen atom)	409.3
C-H	NCC[C](N)CCO + [H] (hydrogen atom)	385.4
N-H	[NH]C(CCN)CCO + [H] (hydrogen atom)	411.9
C-H	NCCC(N)[CH]CO + [H] (hydrogen atom)	413.4
C-H	NCCC(N)C[CH]O + [H] (hydrogen atom)	382.5
O-H	NCCC(N)CC[O] + [H] (hydrogen atom)	438.4

CCc1ncc(F)cn1

bond	radicals formed	bond dissociation enthalpy (kJ/mol)
C-C	[CH3] (methyl radical) + [CH2]c1ncc(F)cn1	335.8
C-C	[CH2]C (ethyl radical) + Fc1cn[c]nc1	429.8
C-F	CCc1nc[c]cn1 + [F] (fluorine atom)	522.7
C-H	[CH2]Cc1ncc(F)cn1 + [H] (hydrogen atom)	427.9
C-H	C[CH]c1ncc(F)cn1 + [H] (hydrogen atom)	369.9
C-H	CCc1n[c]c(F)cn1 + [H] (hydrogen atom)	447.4

OB(O)OCC(F)F

bond	radicals formed	bond dissociation enthalpy (kJ/mol)
B-O	[OH] (hydroxyl radical) + O[B]OCC(F)F	622.9
B-O	O[B]O + [O]CC(F)F	572.8
C-O	[O]B(O)O + [CH2]C(F)F	406.1
C-C	[CH2]OB(O)O + F[CH]F	385.6
C-F	OB(O)OC[CH]F + [F] (fluorine atom)	506.0
O-H	[O]B(O)OCC(F)F + [H] (hydrogen atom)	502.8
C-H	OB(O)O[CH]C(F)F + [H] (hydrogen atom)	408.3
C-H	OB(O)OC[C](F)F + [H] (hydrogen atom)	426.9

CNC(=O)CCC#N

bond	radicals formed	bond dissociation enthalpy (kJ/mol)
C-N	[CH3] (methyl radical) + N#CCCC([NH])=O	401.3
C-N	C[NH] + N#CCC[C]=O	409.5
C-C	CN[C]=O + [CH2]CC#N	372.0
C-C	[CH2]C(=O)NC + [CH2]C#N	334.8
C-C	[CH2]CC(=O)NC + [C]#N	506.2
C-H	[CH2]NC(=O)CCC#N + [H] (hydrogen atom)	393.9
N-H	C[N]C(=O)CCC#N + [H] (hydrogen atom)	450.6
C-H	CNC(=O)[CH]CC#N + [H] (hydrogen atom)	400.7
C-H	CNC(=O)C[CH]C#N + [H] (hydrogen atom)	390.8

N#CCNC(=O)NCO

bond	radicals formed	bond dissociation enthalpy (kJ/mol)
C-C	[C]#N + [CH2]NC(=O)NCO	462.3
C-N	[CH2]C#N + [NH]C(=O)NCO	340.6
C-N	N#CC[NH] + O=[C]NCO	403.5
C-N	N#CCN[C]=O + [NH]CO	409.3
C-N	N#CCNC([NH])=O + [CH2]O	398.1
C-O	[CH2]NC(=O)NCC#N + [OH] (hydroxyl radical)	394.4
C-H	N#C[CH]NC(=O)NCO + [H] (hydrogen atom)	355.5
N-H	N#CC[N]C(=O)NCO + [H] (hydrogen atom)	441.6
N-H	N#CCNC(=O)[N]CO + [H] (hydrogen atom)	442.1
C-H	N#CCNC(=O)N[CH]O + [H] (hydrogen atom)	400.4
O-H	N#CCNC(=O)NC[O] + [H] (hydrogen atom)	452.1

CN=NCS(C)(=O)=O

bond	radicals formed	bond dissociation enthalpy (kJ/mol)
C-N	[CH3] (methyl radical) + CS(=O)(=O)CN=[N]	237.7
C-N	CN=[N] + [CH2]S(C)(=O)=O	225.4
C-S	[CH2]N=NC + C[S](=O)=O	238.7
C-S	CN=NC[S](=O)=O + [CH3] (methyl radical)	302.0
C-H	[CH2]N=NCS(C)(=O)=O + [H] (hydrogen atom)	372.2
C-H	CN=N[CH]S(C)(=O)=O + [H] (hydrogen atom)	380.7
C-H	[CH2]S(=O)(=O)CN=NC + [H] (hydrogen atom)	438.0

N#CCCCS

bond	radicals formed	bond dissociation enthalpy (kJ/mol)
C-C	[C]#N + [CH2]CCS	507.8
C-C	[CH2]C#N + [CH2]CS	346.2
C-C	[CH2]CC#N + [CH2]S	355.4
C-S	[CH2]CCC#N + [SH] (sulfanyl radical)	314.5
C-H	N#C[CH]CCS + [H] (hydrogen atom)	392.0
C-H	N#CC[CH]CS + [H] (hydrogen atom)	415.6
C-H	N#CCC[CH]S + [H] (hydrogen atom)	395.6
S-H	N#CCCC[S] + [H] (hydrogen atom)	364.1